# Calculated heats of reaction (gas phase, 298.15 K, machine-learned potential, ±2 kJ/mol)

reaction: reaction enthalpy (kJ/mol)
CS(=O)(=O)C1CCC1F + [H][H] -> CCC(CF)S(C)(=O)=O: -124.3
CS(=O)(=O)C1CCC1F + ClCl -> CS(=O)(=O)C1CCC1(F)Cl + Cl: -122.5
CS(=O)C1CCC1 + ClCl -> CS(=O)C1CCC1Cl + Cl: -133.7
CS(=O)C1CCC1 + [H][H] -> CCC(C)S(C)=O: -140.9
CSC1CCC1C1CC1 + [H][H] -> CCCC1CCC1SC: -149.6
CSC1CCC1C1CC1 + OO -> CS(=O)C1CCC1C1CC1 + O: -224.8